# Effects of one substituent, computed (gas phase, 298.15 K, ±2 kJ/mol)

## Bond dissociation enthalpy

substituent,molecule,product,bond dissociation enthalpy (kJ/mol)
allyl,C=CCC(N)(C#N)CCc1ccccc1,C=CCC([NH])(C#N)CCc1ccccc1 + [H],433
H,N#CC(N)CCc1ccccc1,N#CC([NH])CCc1ccccc1 + [H],429
acetyl,CC(=O)C(N)(C#N)CCc1ccccc1,CC(=O)C([NH])(C#N)CCc1ccccc1 + [H],430
fluoro,N#CC(N)(F)CCc1ccccc1,N#CC([NH])(F)CCc1ccccc1 + [H],442
2-furyl,N#CC(N)(CCc1ccccc1)c1ccco1,N#CC([NH])(CCc1ccccc1)c1ccco1 + [H],430
4-pyridyl,N#CC(N)(CCc1ccccc1)c1ccncc1,N#CC([NH])(CCc1ccccc1)c1ccncc1 + [H],432

substituent,molecule,product,bond dissociation enthalpy (kJ/mol)
ethyl,CCCC(C)=O,CC[CH]C(C)=O + [H],385
trifluoromethyl,CC(=O)CC(F)(F)F,CC(=O)[CH]C(F)(F)F + [H],409
cyano,CC(=O)CC#N,CC(=O)[CH]C#N + [H],373
cyanomethyl,CC(=O)CCC#N,CC(=O)[CH]CC#N + [H],394
cyclobutyl,CC(=O)CC1CCC1 ((2-oxopropyl)cyclobutane),CC(=O)[CH]C1CCC1 + [H],382
fluoro,CC(=O)CF,CC(=O)[CH]F + [H],381
methylsulfonyl,CC(=O)CS(C)(=O)=O,CC(=O)[CH]S(C)(=O)=O + [H],414
chloromethyl,CC(=O)CCCl,CC(=O)[CH]CCl + [H],390
propargyl,C#CCCC(C)=O,C#CC[CH]C(C)=O + [H],390
4-methylphenyl,CC(=O)Cc1ccc(C)cc1,CC(=O)[CH]c1ccc(C)cc1 + [H],349
fluoromethyl,CC(=O)CCF,CC(=O)[CH]CF + [H],392
H,CC(C)=O (acetone),[CH2]C(C)=O + [H],403

## Deprotonation enthalpy

substituent,molecule,product,deprotonation enthalpy (kJ/mol)
methyl,CCC(=O)CS(C)(=O)=O,CCC(=O)[CH-]S(C)(=O)=O,1427
acetamido,CC(=O)NCC(=O)CS(C)(=O)=O,CC(=O)NCC(=O)[CH-]S(C)(=O)=O,1388
nitroamino,CS(=O)(=O)CC(=O)CN[N+](=O)[O-],CS(=O)(=O)[CH-]C(=O)CN[N+](=O)[O-],1357
nitro,CS(=O)(=O)CC(=O)C[N+](=O)[O-],CS(=O)(=O)[CH-]C(=O)C[N+](=O)[O-],1361
hydroxymethyl,CS(=O)(=O)CC(=O)CCO,CS(=O)(=O)[CH-]C(=O)CCO,1392
benzyl,CS(=O)(=O)CC(=O)CCc1ccccc1,CS(=O)(=O)[CH-]C(=O)CCc1ccccc1,1412
chloro,CS(=O)(=O)CC(=O)CCl,CS(=O)(=O)[CH-]C(=O)CCl,1390
tert-butyl,CC(C)(C)CC(=O)CS(C)(=O)=O,CC(C)(C)CC(=O)[CH-]S(C)(=O)=O,1415
methylthio,CSCC(=O)CS(C)(=O)=O,CSCC(=O)[CH-]S(C)(=O)=O,1407
methoxy,COCC(=O)CS(C)(=O)=O,COCC(=O)[CH-]S(C)(=O)=O,1416
mercapto,CS(=O)(=O)CC(=O)CS,CS(=O)(=O)[CH-]C(=O)CS,1395
formyl,CS(=O)(=O)CC(=O)CC=O,CS(=O)(=O)[CH-]C(=O)CC=O,1390